Bond strengths of C=CN1CCOC(F)C1 (computed, isolated molecules, 298.15 K, ±0.5 kcal/mol):

bond: radicals formed; bond dissociation enthalpy (kcal/mol)
C-F: C=CN1C[CH]OCC1 + [F]; 117.6
C-H: [CH]=CN1CCOC(F)C1 + [H]; 112.5
C-H: C=[C]N1CCOC(F)C1 + [H]; 107.7
C-H: C=CN1CCO[C](F)C1 + [H]; 99.3
C-H: C=CN1C[CH]OC(F)C1 + [H]; 99.2
C-N: [CH]=C + FC1C[N]CCO1; 96.8
C-H: C=CN1[CH]COC(F)C1 + [H]; 92.2
C-H: C=CN1[CH]C(F)OCC1 + [H]; 90.1